Enthalpies of isomers of C11H18O5, computed (gas phase, 298.15 K, ±0.3 kcal/mol)

isomer: enthalpy above the lowest of these (kcal/mol)
CO[C@@]12CC[C@H](CO)O[C@@H]1O[C@H](C(C)=O)C2: 0.0
CO[C@@]12CC[C@@H](CO)O[C@@H]1O[C@@H](C(C)=O)C2: 2.0
CO[C@@]12CC[C@@H](CO)O[C@H]1O[C@@H](C(C)=O)C2: 5.5
CO[C@@]12CC[C@@H](CO)O[C@@H]1O[C@H](C(C)=O)C2: 2.8